Electron affinities of radicals (calculated, gas phase, 298.15 K, from a machine-learned potential, ±2 kJ/mol)

radical: anion; electron affinity (kJ/mol)
[NH]C(N)c1cc(Br)no1: [NH-]C(N)c1cc(Br)no1; 176